## Bond strengths, calculated (gas phase, 298.15 K, machine-learned potential, ±1.9 kJ/mol)

### O=CC=CC=CC1CO1

bond	radicals formed	bond dissociation enthalpy (kJ/mol)
C-C	formyl radical, [CH]=O + [CH]=CC=CC1CO1	416
C-C	[CH]=CC=O + [CH]=CC1CO1	501
C-C	[CH]=CC=CC=O + [CH]1CO1	457
C-H	O=[C]C=CC=CC1CO1 + hydrogen atom, [H]	386
C-H	O=C[C]=CC=CC1CO1 + hydrogen atom, [H]	475
C-H	O=CC=[C]C=CC1CO1 + hydrogen atom, [H]	429
C-H	O=CC=C[C]=CC1CO1 + hydrogen atom, [H]	420
C-H	O=CC=CC=[C]C1CO1 + hydrogen atom, [H]	463
C-H	O=CC=CC=C[C]1CO1 + hydrogen atom, [H]	358
C-H	O=CC=CC=CC1[CH]O1 + hydrogen atom, [H]	434

### O=CC=CC=CCCO

bond	radicals formed	bond dissociation enthalpy (kJ/mol)
C-C	formyl radical, [CH]=O + [CH]=CC=CCCO	414
C-C	[CH]=CC=O + [CH]=CCCO	497
C-C	[CH]=CC=CC=O + [CH2]CO	432
C-C	[CH2]C=CC=CC=O + [CH2]O	276
C-O	[CH2]CC=CC=CC=O + hydroxyl radical, [OH]	397
C-H	O=[C]C=CC=CCCO + hydrogen atom, [H]	380
C-H	O=C[C]=CC=CCCO + hydrogen atom, [H]	475
C-H	O=CC=[C]C=CCCO + hydrogen atom, [H]	434
C-H	O=CC=C[C]=CCCO + hydrogen atom, [H]	418
C-H	O=CC=CC=[C]CCO + hydrogen atom, [H]	458
C-H	O=CC=CC=C[CH]CO + hydrogen atom, [H]	336
C-H	O=CC=CC=CC[CH]O + hydrogen atom, [H]	402
O-H	[O]CCC=CC=CC=O + hydrogen atom, [H]	442

### O=[N+]([O-])C=CC=CCl

bond	radicals formed	bond dissociation enthalpy (kJ/mol)
C-C	[CH]=C[N+](=O)[O-] + [CH]=CCl	502
C-Cl	[CH]=CC=C[N+](=O)[O-] + chlorine atom, [Cl]	400
C-H	O=[N+]([O-])[C]=CC=CCl + hydrogen atom, [H]	490
C-H	O=[N+]([O-])C=[C]C=CCl + hydrogen atom, [H]	433
C-H	O=[N+]([O-])C=C[C]=CCl + hydrogen atom, [H]	431
C-H	O=[N+]([O-])C=CC=[C]Cl + hydrogen atom, [H]	459
C-N	O=[N+][O-] + [CH]=CC=CCl	302

### C#CC=CC=N

bond	radicals formed	bond dissociation enthalpy (kJ/mol)
C-C	[C]#C + [CH]=CC=N	581
C-C	[CH]=CC#C + [CH]=N	442
C-H	[C]#CC=CC=N + hydrogen atom, [H]	548
C-H	C#C[C]=CC=N + hydrogen atom, [H]	426
C-H	C#CC=[C]C=N + hydrogen atom, [H]	456
C-H	C#CC=C[C]=N + hydrogen atom, [H]	378
N-H	C#CC=CC=[N] + hydrogen atom, [H]	381

### C#CC=CC=NC=O

bond	radicals formed	bond dissociation enthalpy (kJ/mol)
C-C	[C]#C + [CH]=CC=NC=O	585
C-C	[CH]=CC#C + [CH]=NC=O	456
C-N	C#CC=CC=[N] + formyl radical, [CH]=O	323
C-H	[C]#CC=CC=NC=O + hydrogen atom, [H]	552
C-H	C#C[C]=CC=NC=O + hydrogen atom, [H]	432
C-H	C#CC=[C]C=NC=O + hydrogen atom, [H]	459
C-H	C#CC=C[C]=NC=O + hydrogen atom, [H]	418
C-H	C#CC=CC=N[C]=O + hydrogen atom, [H]	278

### C#CC=CC=NCC#N

bond	radicals formed	bond dissociation enthalpy (kJ/mol)
C-C	[C]#C + [CH]=CC=NCC#N	581
C-C	[CH]=CC#C + [CH]=NCC#N	453
C-N	C#CC=CC=[N] + [CH2]C#N	278
C-C	C#CC=CC=N[CH2] + [C]#N	406
C-H	[C]#CC=CC=NCC#N + hydrogen atom, [H]	550
C-H	C#C[C]=CC=NCC#N + hydrogen atom, [H]	427
C-H	C#CC=[C]C=NCC#N + hydrogen atom, [H]	454
C-H	C#CC=C[C]=NCC#N + hydrogen atom, [H]	415
C-H	C#CC=CC=N[CH]C#N + hydrogen atom, [H]	323

### C#CC=CC=NCCl

bond	radicals formed	bond dissociation enthalpy (kJ/mol)
C-C	[C]#C + [CH]=CC=NCCl	585
C-C	[CH]=CC#C + [CH]=NCCl	453
C-N	C#CC=CC=[N] + [CH2]Cl	310
C-Cl	C#CC=CC=N[CH2] + chlorine atom, [Cl]	265
C-H	[C]#CC=CC=NCCl + hydrogen atom, [H]	549
C-H	C#C[C]=CC=NCCl + hydrogen atom, [H]	426
C-H	C#CC=[C]C=NCCl + hydrogen atom, [H]	454
C-H	C#CC=C[C]=NCCl + hydrogen atom, [H]	414
C-H	C#CC=CC=N[CH]Cl + hydrogen atom, [H]	320

### C#CCC=CC=N

bond	radicals formed	bond dissociation enthalpy (kJ/mol)
C-C	[C]#C + [CH2]C=CC=N	445
C-C	C#C[CH2] + [CH]=CC=N	378
C-C	[CH]=CCC#C + [CH]=N	437
C-H	[C]#CCC=CC=N + hydrogen atom, [H]	559
C-H	C#C[CH]C=CC=N + hydrogen atom, [H]	319
C-H	C#CC[C]=CC=N + hydrogen atom, [H]	461
C-H	C#CCC=[C]C=N + hydrogen atom, [H]	449
C-H	C#CCC=C[C]=N + hydrogen atom, [H]	404
N-H	C#CCC=CC=[N] + hydrogen atom, [H]	381